Calculated positions (Å) and forces (eV/Å, ±0.009), one bond to hydrogen stretched or pressed. Atoms in the order of the SMILES, hydrogens last

| molecule | bond | relaxed length (Å) | length (Å) | force on H, away from its neighbour (eV/Å) | energy above the relaxed shape (eV) |
| --- | --- | --- | --- | --- | --- |
| Nc1ccc(CCO[N+](=O)[O-])cc1 | C12–H22 | 1.084 | 1.409 | -4.699 | 1.034 |

**Nc1ccc(CCO[N+](=O)[O-])cc1**

| atom | x (Å) | y (Å) | z (Å) | Fx (eV/Å) | Fy (eV/Å) | Fz (eV/Å) |
| --- | --- | --- | --- | --- | --- | --- |
| N1 | -1.861 | -2.636 | -2.698 | -0.037 | 0.016 | 0.040 |
| C2 | -1.299 | -1.827 | -1.709 | 0.117 | 0.017 | 0.006 |
| C3 | 0.085 | -1.672 | -1.619 | 0.050 | -0.015 | -0.029 |
| C4 | 0.645 | -0.924 | -0.594 | -0.115 | -0.052 | -0.065 |
| C5 | -0.152 | -0.311 | 0.373 | -0.153 | 0.236 | 0.350 |
| C6 | 0.465 | 0.536 | 1.452 | 0.070 | -0.003 | 0.041 |
| C7 | 0.645 | 1.960 | 0.956 | -0.029 | 0.001 | -0.026 |
| O8 | 1.185 | 2.831 | 1.971 | 0.001 | -0.003 | 0.004 |
| N9 | 2.569 | 2.709 | 2.144 | -0.014 | 0.040 | 0.027 |
| O10 | 2.985 | 3.381 | 3.044 | -0.004 | -0.012 | -0.009 |
| O11 | 3.170 | 1.979 | 1.394 | 0.019 | -0.026 | -0.021 |
| C12 | -1.532 | -0.466 | 0.275 | -2.370 | 1.663 | 2.674 |
| C13 | -2.103 | -1.214 | -0.747 | -0.347 | 0.124 | 0.225 |
| H14 | -2.815 | -2.412 | -2.924 | -0.005 | -0.001 | -0.004 |
| H15 | -1.299 | -2.726 | -3.527 | 0.012 | 0.003 | -0.012 |
| H16 | 0.725 | -2.149 | -2.352 | -0.018 | 0.010 | 0.020 |
| H17 | 1.722 | -0.818 | -0.541 | -0.009 | 0.010 | 0.019 |
| H18 | -0.169 | 0.550 | 2.338 | -0.019 | -0.018 | -0.027 |
| H19 | 1.435 | 0.130 | 1.739 | -0.005 | 0.009 | -0.012 |
| H20 | -0.316 | 2.421 | 0.739 | 0.007 | -0.008 | 0.001 |
| H21 | 1.271 | 2.000 | 0.068 | 0.006 | 0.005 | 0.003 |
| H22 | -2.369 | 0.135 | 1.236 | 2.802 | -1.997 | -3.200 |
| H23 | -3.178 | -1.334 | -0.795 | 0.038 | 0.002 | -0.007 |